Calculated interaction energies (isolated molecules, molecules kept rigid in the shapes that they have in contact, zero with the same shapes far apart, ±0.1 kcal/mol)

CC(=N)OCN and tetrahydrofuran, C1CCOC1, H···O

distance (Å),energy (kcal/mol)
1.70,-1.7
1.90,-4.9
2.10,-5.6
2.30,-5.3
2.50,-4.5
2.80,-3.4
3.10,-2.4
3.60,-1.3
4.10,-0.8
5.10,-0.3
6.10,-0.1
8.10,0.0

C=C[SiH2]OCCl and toluene, Cc1ccccc1, Si···C

distance (Å),energy (kcal/mol)
3.46,-2.8
3.66,-4.9
3.86,-5.4
4.06,-5.1
4.26,-4.5
4.56,-3.5
4.86,-2.7
5.36,-1.6
5.86,-1.0
6.86,-0.4
7.86,-0.2
9.86,0.0

CC#C[C@@H](O)S and methanethiol, CS, H···S

distance (Å),energy (kcal/mol)
1.97,-3.4
2.17,-6.3
2.37,-7.0
2.57,-6.6
2.77,-5.8
3.07,-4.5
3.37,-3.3
3.87,-2.0
4.37,-1.2
5.37,-0.5
6.37,-0.2
8.37,-0.1

C[C@@H](Cl)CCl and ethanol, CCO, Cl···H

distance (Å),energy (kcal/mol)
2.11,-2.5
2.31,-4.4
2.51,-4.8
2.71,-4.6
2.91,-4.0
3.21,-3.1
3.51,-2.3
4.01,-1.3
4.51,-0.8
5.51,-0.3
6.51,-0.1
8.51,0.0